# Computed bond lengths and angles of NCN(N)[C@@]12CNCC[C@@H]1CC[C@H](C(N)=O)C2 (gas phase, atoms numbered as in the SMILES, hydrogens last)

bond	length (Å)
N1-C2	1.457
C2-N3	1.452
N3-N4	1.423
N3-C5	1.487
C5-C6	1.540
C6-N7	1.456
N7-C8	1.458
C8-C9	1.524
C9-C10	1.531
C10-C11	1.530
C11-C12	1.526
C12-C13	1.527
C13-C14	1.514
C14-N15	1.359
C14=O16	1.218
C13-C17	1.530
C10-C5	1.543
C17-C5	1.534
N1-H18	1.013
N1-H19	1.014
C2-H20	1.101
C2-H21	1.087
N4-H22	1.010
N4-H23	1.017
C6-H24	1.091
C6-H25	1.096
N7-H26	1.012
C8-H27	1.090
C8-H28	1.094
C9-H29	1.092
C9-H30	1.093
C10-H31	1.094
C11-H32	1.092
C11-H33	1.093
C12-H34	1.091
C12-H35	1.091
C13-H36	1.092
N15-H37	1.001
N15-H38	1.003
C17-H39	1.091
C17-H40	1.091

angle	value (degrees)
N1-C2-N3	108.4
C2-N3-N4	106.6
C2-N3-C5	115.9
N4-N3-C5	116.5
N3-C5-C6	111.8
N3-C5-C10	108.7
N3-C5-C17	107.8
C6-C5-C10	109.7
C6-C5-C17	110.4
C10-C5-C17	108.4
C5-C6-N7	115.8
C6-N7-C8	111.6
N7-C8-C9	113.5
C8-C9-C10	111.0